## Computed geometry (isolated molecules, Å, at the energy minimum)

### NC(=O)[C@@H]1CCC[C@@H](Cl)O1, C6H10ClNO2

20
NC(=O)[C@@H]1CCC[C@@H](Cl)O1
H 0.8471 2.1955 -0.3552
H 0.4066 -0.5161 -1.7018
C 1.2132 1.2394 -0.7330
N -2.1749 -1.9951 0.1512
H 1.9085 1.4545 -1.5432
H 2.3892 -0.4160 -0.0198
C 1.9308 0.4914 0.3824
O -2.7309 -0.4693 -1.4316
H 1.4282 -0.6137 2.1867
C -0.8553 0.0365 -0.0690
H -0.5530 0.9366 -1.9735
H -1.5649 -2.2274 0.9113
H 2.7153 1.0928 0.8375
H -2.9472 -2.5858 -0.0932
C -2.0151 -0.8356 -0.5188
C 0.9621 0.0401 1.4577
H -1.2893 0.9423 0.3648
C 0.0434 0.4035 -1.2363
O -0.1276 -0.6525 0.9541
Cl 0.4141 1.4789 2.4297

Rotational constants (GHz): 1.884, 0.785, 0.669

### NC(=O)[C@@H]1CCC[C@H](Cl)O1, C6H10ClNO2

20
NC(=O)[C@@H]1CCC[C@H](Cl)O1
N 1.1899 0.6361 -2.6022
C -1.3942 0.3633 1.4164
H 0.3643 -2.2434 -0.0349
Cl -1.0264 3.0088 0.9252
C -0.3505 1.3696 0.9866
C -0.7880 -1.0379 1.3662
H -2.2386 0.4416 0.7301
H -0.9535 -1.3287 -0.7674
C 1.3884 -0.3741 -1.7330
H 1.5671 0.5537 -3.5274
H 1.6292 -0.1772 0.3601
O 0.1384 1.0918 -0.3000
H 0.4811 1.4087 1.6960
H -1.5502 -1.7820 1.5931
H 0.6935 1.4586 -2.3146
C 0.7921 -0.1763 -0.3491
H -0.0151 -1.1282 2.1344
H -1.7443 0.6127 2.4170
C -0.1734 -1.2980 -0.0033
O 1.9900 -1.3991 -1.9931

Rotational constants (GHz): 1.883, 0.757, 0.566

### NC(=O)[C@@H]1CCC[C@H](N)O1, C6H12N2O2

22
NC(=O)[C@@H]1CCC[C@H](N)O1
H -1.3236 -1.3244 -2.3462
H -1.0080 0.0660 1.7069
H 0.1896 -1.2172 -2.9589
C -1.3772 0.8972 -0.9412
C -0.9660 1.6958 0.2910
N -0.5920 -0.6785 -2.6123
H 0.1141 1.3532 2.1504
N 1.5048 -2.2116 1.3022
C 0.8382 0.0250 0.6392
O 2.0345 -0.4565 2.6387
H -1.8324 2.1895 0.7295
C -0.2910 0.7901 1.3118
H -0.2683 2.4835 -0.0074
H 1.9528 -2.8669 1.9143
O 0.3564 -0.7232 -0.4674
H -2.1629 0.1825 -0.6791
H -1.7654 1.5476 -1.7240
H 0.5878 0.8040 -1.8165
H 1.0839 -2.5030 0.4404
C -0.2027 0.1150 -1.4953
H 1.6030 0.7344 0.2964
C 1.5244 -0.9026 1.6275

Rotational constants (GHz): 2.263, 0.971, 0.725